## Bond strengths (calculated, gas phase, 298.15 K, ±2 kJ/mol)

### COC(=O)CC(C)CC(=O)O

bond,radicals formed,bond dissociation enthalpy (kJ/mol)
C-C,[CH2]C(=O)OC + C[CH]CC(=O)O,356
C-C,C[CH]CC(=O)OC + [CH2]C(=O)O,357
C-O,methyl radical ([CH3]) + CC(CC([O])=O)CC(=O)O,367
C-C,COC(=O)C[CH]CC(=O)O + methyl radical ([CH3]),375
C-C,[CH2]C(C)CC(=O)OC + O=[C]O,391
C-C,CO[C]=O + [CH2]C(C)CC(=O)O,395
C-H,COC(=O)CC(C)[CH]C(=O)O + hydrogen atom ([H]),396
C-H,COC(=O)[CH]C(C)CC(=O)O + hydrogen atom ([H]),396
C-H,COC(=O)C[C](C)CC(=O)O + hydrogen atom ([H]),410
C-H,[CH2]OC(=O)CC(C)CC(=O)O + hydrogen atom ([H]),416
C-O,methoxy radical (C[O]) + CC(C[C]=O)CC(=O)O,420
C-H,[CH2]C(CC(=O)O)CC(=O)OC + hydrogen atom ([H]),428
C-O,COC(=O)CC(C)C[C]=O + hydroxyl radical ([OH]),458
O-H,COC(=O)CC(C)CC([O])=O + hydrogen atom ([H]),458

### Nc1cc(Cl)ccn1

bond,radicals formed,bond dissociation enthalpy (kJ/mol)
N-H,[NH]c1cc(Cl)ccn1 + hydrogen atom ([H]),402
C-Cl,Nc1c[c]ccn1 + chlorine atom ([Cl]),404
C-N,amino radical ([NH2]) + Clc1c[c]ncc1,442
C-H,Nc1cc(Cl)c[c]n1 + hydrogen atom ([H]),451
C-H,Nc1[c]c(Cl)ccn1 + hydrogen atom ([H]),480
C-H,Nc1cc(Cl)[c]cn1 + hydrogen atom ([H]),487

### CCC(Cl)c1ccccc1

bond,radicals formed,bond dissociation enthalpy (kJ/mol)
C-Cl,CC[CH]c1ccccc1 + chlorine atom ([Cl]),306
C-C,ethyl radical ([CH2]C) + Cl[CH]c1ccccc1,321
C-H,CC[C](Cl)c1ccccc1 + hydrogen atom ([H]),362
C-C,methyl radical ([CH3]) + [CH2]C(Cl)c1ccccc1,377
C-H,C[CH]C(Cl)c1ccccc1 + hydrogen atom ([H]),410
C-C,CC[CH]Cl + phenyl radical ([c]1ccccc1),420
C-H,[CH2]CC(Cl)c1ccccc1 + hydrogen atom ([H]),426
C-H,CCC(Cl)c1c[c]ccc1 + hydrogen atom ([H]),472
C-H,CCC(Cl)c1[c]cccc1 + hydrogen atom ([H]),472
C-H,CCC(Cl)c1cc[c]cc1 + hydrogen atom ([H]),473